Bonds broken and formed (calculated, isolated molecules, 298.15 K, bond dissociation enthalpies in kJ/mol, ±2 kJ/mol):

N#CC=CC(F)(F)F + chloromethane (CCl) -> CC(F)(F)F + N#CC=CCl; broken C-C in N#CC=CC(F)(F)F 454, C-Cl in chloromethane (CCl) 350; formed C-C in CC(F)(F)F 430, C-Cl in N#CC=CCl 401; ΔH 804 - 831 = -27 kJ/mol

C#CCC(=O)C=C + water (O) -> C#CCC(=O)C(=C)O + hydrogen ([H][H]); broken C-H in C#CCC(=O)C=C 451, O-H in water (O) 496; formed C-O in C#CCC(=O)C(=C)O 465, H-H in hydrogen ([H][H]) 435; ΔH 947 - 900 = 47 kJ/mol

C#CCC(=O)C=CCF + hydrogen chloride (Cl) -> FCC=CCl + C#CCC=O; broken C-C in C#CCC(=O)C=CCF 410, Cl-H in hydrogen chloride (Cl) 431; formed C-Cl in FCC=CCl 397, C-H in C#CCC=O 378; ΔH 841 - 775 = 66 kJ/mol

C#CCCC(=O)C=C + chlorine (ClCl) -> C#CCCC(=O)Cl + vinyl chloride (C=CCl); broken C-C in C#CCCC(=O)C=C 401, Cl-Cl in chlorine (ClCl) 242; formed C-Cl in C#CCCC(=O)Cl 353, C-Cl in vinyl chloride (C=CCl) 396; ΔH 643 - 749 = -106 kJ/mol

C=CC(=O)CC(N)=O + hydrogen ([H][H]) -> acetamide (CC(N)=O) + acrolein (C=CC=O); broken C-C in C=CC(=O)CC(N)=O 339, H-H in hydrogen ([H][H]) 435; formed C-H in acetamide (CC(N)=O) 412, C-H in acrolein (C=CC=O) 379; ΔH 774 - 791 = -17 kJ/mol